## Isomers of C10H8S, computed (isolated molecules, 298.15 K, from a machine-learned potential, ±0.5 kcal/mol)

| isomer | enthalpy above the lowest of these (kcal/mol) |
| --- | --- |
| C#CCC#CCc1cccs1 | 85.9 |
| C#CC(=C)/C=C/c1cccs1 | 61.4 |
| C#CC(=S)Cc1ccccc1 | 51.5 |
| c1ccc(-c2cccs2)cc1 ((2-thienyl)benzene) | 0.1 |
| c1ccc(-c2ccsc2)cc1 | 0.0 |